Geometry and vibrations, calculated (isolated molecules, Å, at the energy minimum)

**CS[C@H]1CCN(N(C)C)C1, C7H16N2S**

Harmonic vibrations (cm^-1): 32, 89, 99, 145, 176, 193, 227, 258, 278, 286, 317, 365, 388, 473, 504, 566, 639, 686, 746, 835, 896, 938, 949, 971, 976, 983, 1025, 1045, 1076, 1087, 1105, 1114, 1174, 1187, 1202, 1249, 1258, 1260, 1275, 1294, 1312, 1329, 1357, 1363, 1388, 1436, 1459, 1476, 1483, 1487, 1491, 1501, 1506, 1510, 1520, 1526, 2956, 2959, 2968, 2982, 3040, 3062, 3076, 3084, 3088, 3100, 3117, 3119, 3124, 3130, 3144, 3146
Zero-point energy: 145.3 kcal/mol
Entropy at 298.15 K (vibrations below 60 cm^-1 counted as 60): 439.7 J/(mol K)
Rotational constants (GHz): 2.959, 0.560, 0.529

26
C7H16N2S
C 4.0004 0.6866 -0.7867
S 2.3365 0.8840 -1.4425
C 1.4889 -0.3920 -0.4844
C 1.2612 -0.0166 0.9977
C -0.2102 0.3619 1.0417
N -0.7747 -0.6270 0.1203
N -2.1540 -0.5272 -0.2127
C -2.6202 0.8341 -0.4345
C -2.9381 -1.1834 0.8155
C 0.0747 -0.5671 -1.0614
H 4.3737 -0.3159 -0.9881
H 4.6338 1.4096 -1.2946
H 4.0303 0.8830 0.2834
H 2.0672 -1.3104 -0.5727
H 1.4361 -0.8854 1.6311
H 1.9133 0.7916 1.3233
H -0.3419 1.3919 0.6842
H -0.6531 0.2736 2.0323
H -2.6355 1.4413 0.4802
H -1.9943 1.3300 -1.1739
H -3.6333 0.7856 -0.8286
H -2.5804 -2.2019 0.9352
H -3.9812 -1.2017 0.5026
H -2.8821 -0.6704 1.7864
H -0.0412 -1.4690 -1.6565
H -0.1758 0.2948 -1.6972

**CN(CNC(=O)c1cncnn1)c1ncc(C(C)(C)C)[nH]1, C13H19N7O**

Harmonic vibrations (cm^-1): 17, 25, 40, 45, 65, 95, 99, 111, 149, 152, 174, 184, 231, 239, 259, 279, 286, 294, 306, 317, 345, 363, 381, 397, 404, 443, 463, 465, 524, 548, 604, 613, 640, 656, 695, 701, 738, 757, 763, 798, 836, 838, 844, 944, 948, 951, 959, 965, 995, 1008, 1018, 1039, 1053, 1055, 1061, 1083, 1090, 1138, 1153, 1158, 1182, 1198, 1209, 1225, 1246, 1248, 1278, 1297, 1318, 1332, 1358, 1396, 1399, 1401, 1416, 1426, 1429, 1448, 1458, 1486, 1490, 1492, 1493, 1495, 1506, 1508, 1510, 1515, 1524, 1560, 1578, 1603, 1614, 1640, 1732, 3010, 3024, 3026, 3033, 3058, 3094, 3098, 3102, 3110, 3110, 3114, 3115, 3128, 3162, 3208, 3214, 3260, 3519, 3596
Zero-point energy: 207.0 kcal/mol
Entropy at 298.15 K (vibrations below 60 cm^-1 counted as 60): 615.2 J/(mol K)
Rotational constants (GHz): 0.532, 0.161, 0.131

40
C13H19N7O
C -1.9987 -1.8326 2.5973
N -1.4263 -1.1378 1.4575
C -2.1565 -1.2579 0.2195
N -1.5861 -2.2240 -0.7032
C -0.5691 -1.9058 -1.5143
O -0.0761 -0.7876 -1.6246
C -0.0409 -3.0407 -2.3410
C 0.9977 -2.8307 -3.2517
N 1.4611 -3.8364 -3.9734
C 0.8595 -5.0113 -3.7457
N -0.1291 -5.2574 -2.8907
N -0.5864 -4.2368 -2.1718
C -0.8467 0.0930 1.7402
N -0.7922 0.6570 2.9195
C -0.0578 1.8170 2.7098
C 0.3090 1.9412 1.4014
C 1.0748 2.9812 0.6406
C 0.1839 3.5912 -0.4469
C 1.5216 4.0783 1.6017
C 2.3067 2.3472 -0.0145
N -0.2145 0.8163 0.7797
H -1.2959 -1.7996 3.4228
H -2.1782 -2.8704 2.3209
H -2.9359 -1.3774 2.9314
H -3.1810 -1.5736 0.4180
H -2.1823 -0.2981 -0.2914
H -1.8485 -3.1970 -0.6707
H 1.4317 -1.8486 -3.3759
H 1.2054 -5.8635 -4.3124
H 0.1485 2.4930 3.5206
H -0.6962 4.0578 -0.0048
H -0.1519 2.8315 -1.1539
H 0.7360 4.3492 -1.0045
H 2.1599 3.6734 2.3871
H 2.0860 4.8377 1.0600
H 0.6632 4.5600 2.0699
H 2.8680 3.1014 -0.5681
H 2.0232 1.5600 -0.7149
H 2.9614 1.9114 0.7398
H -0.0471 0.4895 -0.1635